**Heats of reaction (calculated, gas phase, 298.15 K, machine-learned potential, ±3 kJ/mol)**

| reaction | type | reaction enthalpy (kJ/mol) |
| --- | --- | --- |
| COCc1ccc(S(C)=O)cc1 + nitric acid (O[N+](=O)[O-]) = COCc1ccc(S(C)=O)c([N+](=O)[O-])c1 + water (O) | nitration of the aromatic ring with nitric acid | -119.6 |
| COCc1ccc(S(C)=O)cc1 + methane (C) = dimethyl ether (COC) + Cc1ccc(S(C)=O)cc1 | exchange of groups with methane | 18.0 |
| COCc1ccc(S(C)=O)cc1 + chlorine (ClCl) = COCc1ccc(S(C)=O)c(Cl)c1 + hydrogen chloride (Cl) | chlorination of the aromatic ring | -121.8 |
| COCc1ccc(S(C)=O)cc1 + chlorine (ClCl) = CS(=O)c1ccc(COCCl)cc1 + hydrogen chloride (Cl) | chlorination of a saturated carbon | -136.1 |
| COCc1ccc(S(C)=O)cc1 + nitric acid (O[N+](=O)[O-]) = COCc1ccc(S(C)=O)cc1[N+](=O)[O-] + water (O) | nitration of the aromatic ring with nitric acid | -116.4 |
| COCc1ccc(S(C)=O)cc1 + chlorine (ClCl) = COC(Cl)c1ccc(S(C)=O)cc1 + hydrogen chloride (Cl) | chlorination of a saturated carbon | -139.6 |
| COCc1ccc(S(C)=O)cc1 + chlorine (ClCl) = COCc1ccc(S(C)=O)cc1Cl + hydrogen chloride (Cl) | chlorination of the aromatic ring | -124.2 |
| C=CC(O)NC(=O)c1ccccc1 + bromine (BrBr) = O=C(NC(O)C(Br)CBr)c1ccccc1 | addition of bromine to the C=C bond | -118.9 |
| C=CC(O)NC(=O)c1ccccc1 + methane (C) = ethylene (C=C) + CC(O)NC(=O)c1ccccc1 | exchange of groups with methane | 12.9 |
| C=CC(O)NC(=O)c1ccccc1 + methane (C) = propene (C=CC) + O=C(NCO)c1ccccc1 | exchange of groups with methane | 24.0 |
| C=CC(O)NC(=O)c1ccccc1 = C=CC(=O)NC(=O)c1ccccc1 + hydrogen ([H][H]) | loss of hydrogen from the alcohol | 41.0 |
| C=CC(O)NC(=O)c1ccccc1 + hydrogen bromide (Br) = CC(Br)C(O)NC(=O)c1ccccc1 | addition of hydrogen bromide to the C=C bond | -84.6 |
| C=CC(O)NC(=O)c1ccccc1 + hydrogen bromide (Br) = O=C(NC(O)CCBr)c1ccccc1 | addition of hydrogen bromide to the C=C bond | -64.1 |
| C=CC(O)NC(=O)c1ccccc1 + chlorine (ClCl) = C=CC(O)(Cl)NC(=O)c1ccccc1 + hydrogen chloride (Cl) | chlorination of a saturated carbon | -130.5 |
| C=CC(O)NC(=O)c1ccccc1 + 1,3-butadiene (C=CC=C) = O=C(NC(O)C1CC=CCC1)c1ccccc1 | Diels-Alder reaction with 1,3-butadiene | -170.0 |
| COC(=O)CNC(=O)C(N)C=O + hydrogen peroxide (OO) = COC(=O)CNC(=O)C(N)C(=O)O + water (O) | oxidation of the C(=O)-H group with hydrogen peroxide | -372.3 |
| COC(=O)CNC(=O)C(N)C=O + methanol (CO) = COC(=O)CNC(=O)C(N)C(O)OC | addition of methanol to the carbonyl group | -52.2 |
| COC(=O)CNC(=O)C(N)C=O + hydroxylamine (NO) = COC(=O)CNC(=O)C(N)C=NO + water (O) | oxime formation | -46.6 |
| COC(=O)CNC(=O)C(N)C=O + water (O) = COC(=O)CN + NC(C=O)C(=O)O | hydrolysis of the C(=O)-N bond | 34.3 |
| COC(=O)CNC(=O)C(N)C=O + hydrogen cyanide (C#N) = COC(=O)CNC(=O)C(N)C(O)C#N | addition of hydrogen cyanide to the carbonyl group | -57.6 |
| COC(=O)CNC(=O)C(N)C=O + chlorine (ClCl) = COC(=O)C(Cl)NC(=O)C(N)C=O + hydrogen chloride (Cl) | chlorination of a saturated carbon | -112.7 |
| COC(=O)CNC(=O)C(N)C=O + methane (C) = CCNC(=O)C(N)C=O + methyl formate (COC=O) | exchange of groups with methane | 33.7 |
| COC(=O)CNC(=O)C(N)C=O + hydrogen ([H][H]) = COC(=O)CNC(=O)C(N)CO | hydrogenation of the C=O bond | -78.3 |
| CC(=O)C1CCN(C(=O)O)C1 + chlorine (ClCl) = O=C(CCl)C1CCN(C(=O)O)C1 + hydrogen chloride (Cl) | chlorination of a saturated carbon | -105.4 |
| CC(=O)C1CCN(C(=O)O)C1 + methanol (CO) = COC(=O)N1CCC(C(C)=O)C1 + water (O) | esterification with methanol | -17.2 |
| CC(=O)C1CCN(C(=O)O)C1 + methylamine (CN) = CN=C(C)C1CCN(C(=O)O)C1 + water (O) | imine formation with methylamine | -3.6 |
| CC(=O)C1CCN(C(=O)O)C1 + hydroxylamine (NO) = CC(=NO)C1CCN(C(=O)O)C1 + water (O) | oxime formation | -46.7 |
| CC(=O)C1CCN(C(=O)O)C1 + methane (C) = CC1CCN(C(=O)O)C1 + acetaldehyde (CC=O) | exchange of groups with methane | 33.6 |
| CC(=O)C1CCN(C(=O)O)C1 + hydrogen ([H][H]) = CC(O)C1CCN(C(=O)O)C1 | hydrogenation of the C=O bond | -61.7 |
| CC(=O)C1CCN(C(=O)O)C1 + hydrogen cyanide (C#N) = CC(O)(C#N)C1CCN(C(=O)O)C1 | addition of hydrogen cyanide to the carbonyl group | -46.7 |
| CC(=O)C1CCN(C(=O)O)C1 + methylamine (CN) = CNC(=O)N1CCC(C(C)=O)C1 + water (O) | condensation of the acid with methylamine | -17.2 |
| CC(=O)OCOC(=O)NCCO = C=CNC(=O)OCOC(C)=O + water (O) | loss of water | 26.8 |
| CC(=O)OCOC(=O)NCCO + water (O) = CC(=O)OCOC(=O)O + ethanolamine (NCCO) | hydrolysis of the C(=O)-N bond | 37.6 |
| CC(=O)OCOC(=O)NCCO + water (O) = acetic acid (CC(=O)O) + O=C(NCCO)OCO | hydrolysis of the C(=O)-O bond | -6.3 |
| CC(=O)OCOC(=O)NCCO + chlorine (ClCl) = O=C(CCl)OCOC(=O)NCCO + hydrogen chloride (Cl) | chlorination of a saturated carbon | -94.5 |
| CC(=O)OCOC(=O)NCCO = CC(=O)OCOC(=O)NCC=O + hydrogen ([H][H]) | loss of hydrogen from the alcohol | 80.5 |
| CC(=O)OCOC(=O)NCCO + chlorine (ClCl) = CC(=O)OCOC(=O)NCC(O)Cl + hydrogen chloride (Cl) | chlorination of a saturated carbon | -136.3 |
| CC(=O)OCOC(=O)NCCO + methane (C) = ethane (CC) + O=COCOC(=O)NCCO | exchange of groups with methane | 44.8 |
| CC(=O)OCOC(=O)NCCO + water (O) = CC(=O)OCO + O=C(O)NCCO | hydrolysis of the C(=O)-O bond | -6.1 |
| CC(C)(C)CC(F)[SiH3] + methane (C) = isobutane (CC(C)C) + CCC(F)[SiH3] | exchange of groups with methane | 15.2 |
| CC(C)(C)CC(F)[SiH3] + methane (C) = neopentane (CC(C)(C)C) + CC(F)[SiH3] | exchange of groups with methane | 3.9 |
| CC(C)(C)CC(F)[SiH3] + chlorine (ClCl) = CC(C)(C)C(Cl)C(F)[SiH3] + hydrogen chloride (Cl) | chlorination of a saturated carbon | -120.7 |
| CC(C)(C)CC(F)[SiH3] + chlorine (ClCl) = CC(C)(C)CC(F)([SiH3])Cl + hydrogen chloride (Cl) | chlorination of a saturated carbon | -125.4 |